## Conformers of C[C@](/C=N/O)(c1ccccc1)c1ccccn1, computed (gas phase, atoms numbered as in the SMILES, hydrogens last, from a machine-learned potential, ±0.1 kcal/mol)

conformer	shape	relative energy (kcal/mol)
1	C1-C2-C3-N4 -1°; C3-N4-O5-H22 -180°; C1-C2-C6-C7 -92°; C1-C2-C12-C13 3°	0.00
2	C1-C2-C3-N4 3°; C3-N4-O5-H22 179°; C1-C2-C6-C7 -169°; C1-C2-C12-C13 -106°	0.97
3	C1-C2-C3-N4 124°; C3-N4-O5-H22 178°; C1-C2-C6-C7 -59°; C1-C2-C12-C13 170°	1.01
4	C1-C2-C3-N4 -114°; C3-N4-O5-H22 179°; C1-C2-C6-C7 5°; C1-C2-C12-C13 73°	1.34
5	C1-C2-C3-N4 -137°; C3-N4-O5-H22 -179°; C1-C2-C6-C7 -107°; C1-C2-C12-C13 -166°	1.54